**Conformers (computed, gas phase, atoms numbered as in the SMILES, hydrogens last, ±0.1 kcal/mol)**

C[C@@H]1CC(/C=N\O)(/C=N\O)[C@@H](C(=O)Oc2nnns2)C[C@H]1P(C)C

conformer: shape | ΔE (kcal/mol)
1: C3-C4-C5-N6 -166°; C5-N6-O7-H32 177°; C3-C4-C8-N9 67°; C8-N9-O10-H34 178°; C4-C11-C12-O13 -85°; C1 on C2 equatorial; C5 on C4 axial; C8 on C4 equatorial; C12 on C11 equatorial; P22 on C21 equatorial | 0.00
2: C3-C4-C5-N6 -62°; C5-N6-O7-H32 180°; C3-C4-C8-N9 -64°; C8-N9-O10-H34 -178°; C4-C11-C12-O13 15°; C1 on C2 equatorial; C5 on C4 equatorial; C8 on C4 axial; C12 on C11 equatorial; P22 on C21 equatorial | 0.00
3: C3-C4-C5-N6 -166°; C5-N6-O7-H32 180°; C3-C4-C8-N9 -64°; C8-N9-O10-H34 -176°; C4-C11-C12-O13 -81°; C1 on C2 equatorial; C5 on C4 axial; C8 on C4 equatorial; C12 on C11 equatorial; P22 on C21 equatorial | 1.36
4: C3-C4-C5-N6 -165°; C5-N6-O7-H32 -180°; C3-C4-C8-N9 68°; C8-N9-O10-H34 178°; C4-C11-C12-O13 102°; C1 on C2 equatorial; C5 on C4 axial; C8 on C4 equatorial; C12 on C11 equatorial; P22 on C21 equatorial | 2.06

C[C@@H]1CC(/C=N\O)(/C=N\O)[C@H](C(=O)Oc2nnns2)C[C@@H]1P(C)C

1: C3-C4-C5-N6 -167°; C5-N6-O7-H32 178°; C3-C4-C8-N9 63°; C8-N9-O10-H34 177°; C4-C11-C12-O13 -84°; C1 on C2 axial; C5 on C4 equatorial; C8 on C4 axial; C12 on C11 equatorial; P22 on C21 equatorial | 0.00
2: C3-C4-C5-N6 63°; C5-N6-O7-H32 -179°; C3-C4-C8-N9 64°; C8-N9-O10-H34 178°; C4-C11-C12-O13 -8°; C1 on C2 axial; C5 on C4 equatorial; C8 on C4 axial; C12 on C11 equatorial; P22 on C21 equatorial | 0.91
3: C3-C4-C5-N6 -173°; C5-N6-O7-H32 -166°; C3-C4-C8-N9 65°; C8-N9-O10-H34 175°; C4-C11-C12-O13 110°; C1 on C2 axial; C5 on C4 equatorial; C8 on C4 axial; C12 on C11 equatorial; P22 on C21 equatorial | 4.07

C[C@@H]1CC(/C=N\O)(/C=N\O)C[C@H](OC(=O)c2cc(CN)cnn2)S1

1: C3-C4-C5-N6 -179°; C5-N6-O7-H32 176°; C3-C4-C8-N9 66°; C8-N9-O10-H34 178°; C11-C12-O13-C14 161° | 0.00
2: C3-C4-C5-N6 -65°; C5-N6-O7-H32 -177°; C3-C4-C8-N9 175°; C8-N9-O10-H34 -179°; C11-C12-O13-C14 82° | 0.30
3: C3-C4-C5-N6 -62°; C5-N6-O7-H32 -177°; C3-C4-C8-N9 175°; C8-N9-O10-H34 -178°; C11-C12-O13-C14 88°; C1 on C2 equatorial; C5 on C4 axial; C8 on C4 equatorial; O13 on C12 equatorial | 2.62
4: C3-C4-C5-N6 -177°; C5-N6-O7-H32 178°; C3-C4-C8-N9 59°; C8-N9-O10-H34 175°; C11-C12-O13-C14 85° | 2.73

C[C@@H]1C[C@@](/C=N\O)(/C=N/O)C[C@H](OC(=O)c2cc(CN)cnn2)S1

1: C3-C4-C5-N6 65°; C5-N6-O7-H32 179°; C3-C4-C8-N9 139°; C8-N9-O10-H34 178°; C11-C12-O13-C14 146°; C1 on C2 equatorial; C5 on C4 equatorial; C8 on C4 axial; O13 on C12 equatorial | 0.00
2: C3-C4-C5-N6 53°; C5-N6-O7-H32 -178°; C3-C4-C8-N9 117°; C8-N9-O10-H34 -179°; C11-C12-O13-C14 82° | 0.46
3: C3-C4-C5-N6 166°; C5-N6-O7-H32 -179°; C3-C4-C8-N9 102°; C8-N9-O10-H34 -177°; C11-C12-O13-C14 89°; C1 on C2 equatorial; C5 on C4 equatorial; C8 on C4 axial; O13 on C12 equatorial | 1.63
4: C3-C4-C5-N6 50°; C5-N6-O7-H32 178°; C3-C4-C8-N9 6°; C8-N9-O10-H34 179°; C11-C12-O13-C14 91° | 1.78
5: C3-C4-C5-N6 -63°; C5-N6-O7-H32 180°; C3-C4-C8-N9 -15°; C8-N9-O10-H34 -179°; C11-C12-O13-C14 84°; C1 on C2 equatorial; C5 on C4 equatorial; C8 on C4 axial; O13 on C12 equatorial | 2.78